Conformers, computed (gas phase, atoms numbered as in the SMILES, hydrogens last, from a machine-learned potential, ±0.004 eV):

C[C@@]12NC[C@H](O)[C@H](CN)C[C@@]1(OC(F)(F)F)N(C(N)=O)[C@@H]2C(F)F

| conformer | shape | relative energy (eV) |
| --- | --- | --- |
| 1 | C4-C5-O6-H32 -62°; C5-C7-C8-N9 165°; C7-C8-N9-H36 71°; C10-C11-O12-C13 88°; C11-O12-C13-F14 -155°; hydrogen bond O6-H···O12 1.91 Å | 0.000 |
| 2 | C4-C5-O6-H32 -57°; C5-C7-C8-N9 175°; C7-C8-N9-H36 85°; C10-C11-O12-C13 89°; C11-O12-C13-F14 -37° | 0.159 |
| 3 | C4-C5-O6-H32 -109°; C5-C7-C8-N9 72°; C7-C8-N9-H36 -170°; C10-C11-O12-C13 84°; C11-O12-C13-F14 -170°; hydrogen bond O6-H···N9 1.82 Å | 0.167 |
| 4 | C4-C5-O6-H32 -57°; C5-C7-C8-N9 173°; C7-C8-N9-H36 68°; C10-C11-O12-C13 88°; C11-O12-C13-F14 -39° | 0.168 |
| 5 | C4-C5-O6-H32 -60°; C5-C7-C8-N9 -71°; C7-C8-N9-H36 48°; C10-C11-O12-C13 80°; C11-O12-C13-F14 -59°; hydrogen bond O6-H···O12 1.91 Å; hydrogen bond N9-H···O6 2.23 Å | 0.272 |

C[C@@]12NCC[C@@H]1[C@H](S(N)(=O)=O)N([Si](C)(C)C)CS2

| conformer | shape | relative energy (eV) |
| --- | --- | --- |
| 1 | C6-C7-S8-N9 -78°; C7-S8-N9-H29 -115°; C7-N12-Si13-C14 13° | 0.000 |
| 2 | C6-C7-S8-N9 167°; C7-S8-N9-H29 -120°; C7-N12-Si13-C14 -115° | 0.005 |
| 3 | C6-C7-S8-N9 -66°; C7-S8-N9-H29 57°; C7-N12-Si13-C14 -110°; hydrogen bond N9-H···N3 2.04 Å | 0.051 |
| 4 | C6-C7-S8-N9 169°; C7-S8-N9-H29 66°; C7-N12-Si13-C14 124° | 0.071 |
| 5 | C6-C7-S8-N9 179°; C7-S8-N9-H29 55°; C7-N12-Si13-C14 -67°; C1 on C2 equatorial; N3 on C2 axial; C5 on C6 equatorial; S8 on C7 axial; Si13 on N12 axial; hydrogen bond N3-H···O10 2.26 Å | 0.111 |

C[C@@]12NCC[C@H]1[C@@H](S(N)(=O)=O)N([Si](C)(C)C)CS2

| conformer | shape | relative energy (eV) |
| --- | --- | --- |
| 1 | C6-C7-S8-N9 -164°; C7-S8-N9-H29 123°; C7-N12-Si13-C14 122°; C1 on C2 axial; N3 on C2 equatorial; C5 on C6 equatorial; S8 on C7 axial; Si13 on N12 equatorial | 0.000 |
| 2 | C6-C7-S8-N9 -67°; C7-S8-N9-H29 119°; C7-N12-Si13-C14 -127° | 0.087 |
| 3 | C6-C7-S8-N9 95°; C7-S8-N9-H29 102°; C7-N12-Si13-C14 -175°; C1 on C2 axial; N3 on C2 equatorial; C5 on C6 equatorial; S8 on C7 axial; Si13 on N12 axial | 0.115 |
| 4 | C6-C7-S8-N9 -64°; C7-S8-N9-H29 -117°; C7-N12-Si13-C14 56° | 0.132 |

C[C@@]12NCC[C@@H]1[C@@H]2O[C@@H]1CCc2c(NO)ccnc2C1

| conformer | shape | relative energy (eV) |
| --- | --- | --- |
| 1 | C6-C7-O8-C9 -169°; C7-O8-C9-C10 -171°; C12-C13-N14-O15 -163°; C13-N14-O15-H37 -121° | 0.000 |
| 2 | C6-C7-O8-C9 -179°; C7-O8-C9-C10 -180°; C12-C13-N14-O15 161°; C13-N14-O15-H37 120° | 0.120 |
| 3 | C6-C7-O8-C9 -176°; C7-O8-C9-C10 -175°; C12-C13-N14-O15 163°; C13-N14-O15-H37 121° | 0.185 |
| 4 | C6-C7-O8-C9 103°; C7-O8-C9-C10 -72°; C12-C13-N14-O15 -161°; C13-N14-O15-H37 -121° | 0.200 |
| 5 | C6-C7-O8-C9 -177°; C7-O8-C9-C10 87°; C12-C13-N14-O15 -162°; C13-N14-O15-H37 -122° | 0.257 |